**Electron affinities of radicals, calculated (gas phase, 298.15 K, from a machine-learned potential, ±1.9 kJ/mol)**

radical: anion; electron affinity (kJ/mol)
- CSC1=CN=N[N]1: CSc1cnn[n-]1; 291
- CSc1cnncc1[O]: CSc1cnncc1[O-]; 313